## Conformers, computed (isolated molecules, atoms numbered as in the SMILES, hydrogens last, machine-learned potential, ±0.4 kJ/mol)

### C[Si](C)(C/N=N/c1nnns1)[C@]1(C(=O)O)C[C@@H](Br)O1

conformer: shape, ΔE (kJ/mol)
- 1: C1-Si2-C4-N5 -149°; Si2-C4-N5-N6 -84°; N5-N6-C7-N8 -171°; C1-Si2-C12-C13 -49°; Si2-C12-C13-O14 -62°; hydrogen bond O15-H···O19 1.98 Å, 0.00
- 2: C1-Si2-C4-N5 -175°; Si2-C4-N5-N6 -112°; N5-N6-C7-N8 -49°; C1-Si2-C12-C13 -48°; Si2-C12-C13-O14 -58°; hydrogen bond O15-H···O19 1.98 Å, 4.40
- 3: C1-Si2-C4-N5 -164°; Si2-C4-N5-N6 -94°; N5-N6-C7-N8 -23°; C1-Si2-C12-C13 -175°; Si2-C12-C13-O14 -54°; hydrogen bond O15-H···O19 1.98 Å, 15.06
- 4: C1-Si2-C4-N5 -69°; Si2-C4-N5-N6 -103°; N5-N6-C7-N8 43°; C1-Si2-C12-C13 -57°; Si2-C12-C13-O14 -75°, 20.72

### C[Si](C)(CNC(=O)[C@H]1CC[C@H]2CNCS[C@H]2C1)c1ccccc1

- 1: C1-Si2-C4-N5 -163°; Si2-C4-N5-C6 -91°; C4-N5-C6-O7 -12°; N5-C6-C8-C9 -119°; C1-Si2-C18-C19 60°; C6 on C8 equatorial; C12 on C11 axial; S15 on C16 equatorial; C10 on C11 equatorial; C17 on C16 axial, 0.00
- 2: C1-Si2-C4-N5 -144°; Si2-C4-N5-C6 -46°; C4-N5-C6-O7 -1°; N5-C6-C8-C9 163°; C1-Si2-C18-C19 -128°, 2.93
- 3: C1-Si2-C4-N5 -171°; Si2-C4-N5-C6 -94°; C4-N5-C6-O7 -8°; N5-C6-C8-C9 125°; C1-Si2-C18-C19 -135°, 13.66
- 4: C1-Si2-C4-N5 98°; Si2-C4-N5-C6 -49°; C4-N5-C6-O7 3°; N5-C6-C8-C9 119°; C1-Si2-C18-C19 -172°, 16.23
- 5: C1-Si2-C4-N5 -162°; Si2-C4-N5-C6 -141°; C4-N5-C6-O7 0°; N5-C6-C8-C9 17°; C1-Si2-C18-C19 -130°, 21.06

### C[Si](C)(CNC(=O)[C@H]1CC[C@@H]2CNCS[C@H]2C1)c1ccccc1

- 1: C1-Si2-C4-N5 70°; Si2-C4-N5-C6 -90°; C4-N5-C6-O7 -11°; N5-C6-C8-C9 151°; C1-Si2-C18-C19 179°; C6 on C8 equatorial; C12 on C11 equatorial; S15 on C16 equatorial; C10 on C11 equatorial; C17 on C16 equatorial, 0.00
- 2: C1-Si2-C4-N5 82°; Si2-C4-N5-C6 -87°; C4-N5-C6-O7 -15°; N5-C6-C8-C9 -126°; C1-Si2-C18-C19 -3°; C6 on C8 equatorial; C12 on C11 equatorial; S15 on C16 equatorial; C10 on C11 equatorial; C17 on C16 equatorial, 2.03
- 3: C1-Si2-C4-N5 -58°; Si2-C4-N5-C6 93°; C4-N5-C6-O7 1°; N5-C6-C8-C9 131°; C1-Si2-C18-C19 -19°; C6 on C8 equatorial; C12 on C11 equatorial; S15 on C16 equatorial; C10 on C11 equatorial; C17 on C16 equatorial, 8.92
- 4: C1-Si2-C4-N5 -72°; Si2-C4-N5-C6 -91°; C4-N5-C6-O7 -2°; N5-C6-C8-C9 -119°; C1-Si2-C18-C19 2°; C6 on C8 equatorial; C12 on C11 equatorial; S15 on C16 equatorial; C10 on C11 equatorial; C17 on C16 equatorial, 9.87

### C[Si](C)(CNC(=O)[C@H]1CC[C@@H]2CNCS[C@@H]2C1)c1ccccc1

- 1: C1-Si2-C4-N5 170°; Si2-C4-N5-C6 91°; C4-N5-C6-O7 8°; N5-C6-C8-C9 100°; C1-Si2-C18-C19 -47°; C6 on C8 equatorial; C12 on C11 equatorial; S15 on C16 axial; C10 on C11 axial; C17 on C16 equatorial, 0.00
- 2: C1-Si2-C4-N5 168°; Si2-C4-N5-C6 -103°; C4-N5-C6-O7 -11°; N5-C6-C8-C9 -116°; C1-Si2-C18-C19 -66°; C6 on C8 equatorial; C12 on C11 equatorial; S15 on C16 axial; C10 on C11 axial; C17 on C16 equatorial, 5.69
- 3: C1-Si2-C4-N5 66°; Si2-C4-N5-C6 -133°; C4-N5-C6-O7 0°; N5-C6-C8-C9 115°; C1-Si2-C18-C19 -179°; C6 on C8 equatorial; C12 on C11 equatorial; S15 on C16 axial; C10 on C11 axial; C17 on C16 equatorial, 7.87
- 4: C1-Si2-C4-N5 164°; Si2-C4-N5-C6 141°; C4-N5-C6-O7 0°; N5-C6-C8-C9 9°; C1-Si2-C18-C19 -57°; C6 on C8 equatorial; C12 on C11 equatorial; S15 on C16 axial; C10 on C11 axial; C17 on C16 equatorial, 8.24

### C[Si](C)(CNC(=O)C1CCCCCC1)c1ncncn1

- 1: C1-Si2-C4-N5 172°; Si2-C4-N5-C6 97°; C4-N5-C6-O7 9°; N5-C6-C8-C9 -143°; C1-Si2-C15-N16 -132°; hydrogen bond N5-H···N16 2.27 Å, 0.00
- 2: C1-Si2-C4-N5 60°; Si2-C4-N5-C6 -103°; C4-N5-C6-O7 -5°; N5-C6-C8-C9 -119°; C1-Si2-C15-N16 -106°; hydrogen bond N5-H···N16 2.28 Å, 0.16
- 3: C1-Si2-C4-N5 60°; Si2-C4-N5-C6 -106°; C4-N5-C6-O7 -5°; N5-C6-C8-C9 -117°; C1-Si2-C15-N16 -102°; hydrogen bond N5-H···N16 2.28 Å, 0.39
- 4: C1-Si2-C4-N5 -171°; Si2-C4-N5-C6 -96°; C4-N5-C6-O7 -6°; N5-C6-C8-C9 130°; C1-Si2-C15-N16 -55°, 1.04
- 5: C1-Si2-C4-N5 60°; Si2-C4-N5-C6 -93°; C4-N5-C6-O7 -9°; N5-C6-C8-C9 -88°; C1-Si2-C15-N16 72°, 11.68

### C[Si](C)(CNC(=O)[C@H]1CCNC1)n1cnnc1C(F)F

- 1: C1-Si2-C4-N5 -168°; Si2-C4-N5-C6 -85°; C4-N5-C6-O7 -2°; N5-C6-C8-C9 138°; C1-Si2-N13-C14 -105°, 0.00
- 2: C1-Si2-C4-N5 73°; Si2-C4-N5-C6 -87°; C4-N5-C6-O7 2°; N5-C6-C8-C9 -71°; C1-Si2-N13-C14 -15°; hydrogen bond N5-H···N11 2.08 Å, 4.08
- 3: C1-Si2-C4-N5 98°; Si2-C4-N5-C6 -56°; C4-N5-C6-O7 -1°; N5-C6-C8-C9 -61°; C1-Si2-N13-C14 -20°, 5.21
- 4: C1-Si2-C4-N5 -140°; Si2-C4-N5-C6 -54°; C4-N5-C6-O7 0°; N5-C6-C8-C9 -85°; C1-Si2-N13-C14 -136°, 6.44
- 5: C1-Si2-C4-N5 62°; Si2-C4-N5-C6 -92°; C4-N5-C6-O7 2°; N5-C6-C8-C9 -70°; C1-Si2-N13-C14 137°; hydrogen bond N5-H···N11 2.09 Å, 7.15